Isomers, computed (isolated molecules, 298.15 K):

C9H16N6O3 (±0.8 kcal/mol)

{"isomer": "COC(=O)N(N)C1([C@H](OC)c2nnn[nH]2)CCC1", "relative_enthalpy_kcal_per_mol": 17.8}
{"isomer": "CN(CC=O)c1cnnnc1NN(CO)CCO", "relative_enthalpy_kcal_per_mol": 38.9}
{"isomer": "CN(c1nnon1)[C@H](O)[C@]1(C(N)=O)CCCNC1", "relative_enthalpy_kcal_per_mol": 0.0}

C15H18F2N3OPS (±0.3 kcal/mol)

{"isomer": "C[C@H](c1ccc(N)nc1C(F)F)[C@@H]1c2ncsc2O[C@H]1P(C)C", "relative_enthalpy_kcal_per_mol": 0.5}
{"isomer": "C[C@H](c1ccc(N)nc1C(F)F)[C@@H]1c2ncsc2O[C@@H]1P(C)C", "relative_enthalpy_kcal_per_mol": 3.9}
{"isomer": "C[C@H](c1ccc(N)nc1C(F)F)[C@H]1c2ncsc2O[C@@H]1P(C)C", "relative_enthalpy_kcal_per_mol": 0.0}
{"isomer": "C[C@H](c1ccc(N)nc1C(F)F)[C@H]1c2ncsc2O[C@H]1P(C)C", "relative_enthalpy_kcal_per_mol": 4.6}

C5H8O3 (±0.4 kcal/mol)

{"isomer": "COC(=O)CCC=O", "relative_enthalpy_kcal_per_mol": 0.7}
{"isomer": "C=CC(=O)OCOC", "relative_enthalpy_kcal_per_mol": 20.1}
{"isomer": "CC(=O)OCCC=O", "relative_enthalpy_kcal_per_mol": 0.0}
{"isomer": "CC#CC(O)(O)CO", "relative_enthalpy_kcal_per_mol": 37.6}
{"isomer": "CO/C(O)=C/C(C)=O", "relative_enthalpy_kcal_per_mol": 3.9}
{"isomer": "CC(=O)[C@H](O)CC=O", "relative_enthalpy_kcal_per_mol": 7.7}
{"isomer": "C=CCC(=O)OCO", "relative_enthalpy_kcal_per_mol": 7.7}
{"isomer": "C#CC[C@H](O)C(O)O", "relative_enthalpy_kcal_per_mol": 38.1}
{"isomer": "O=CC1COCOC1", "relative_enthalpy_kcal_per_mol": 24.4}
{"isomer": "C=CCOC(=O)OC", "relative_enthalpy_kcal_per_mol": 11.6}
{"isomer": "CC(=O)OC[C@H]1CO1", "relative_enthalpy_kcal_per_mol": 23.0}
{"isomer": "CCOC(=O)CC=O", "relative_enthalpy_kcal_per_mol": 1.5}

C16H21NO2 (±0.3 kcal/mol)

{"isomer": "CC(=O)N[C@H]1CCCC[C@@H]1C(=O)Cc1ccccc1", "relative_enthalpy_kcal_per_mol": 2.8}
{"isomer": "CC(=O)N[C@H]1CCCC[C@H]1C(=O)Cc1ccccc1", "relative_enthalpy_kcal_per_mol": 0.0}

C18H22N4S (±1 kcal/mol)

{"isomer": "C=C[C@H]1C[C@@]2(/C=C/c3c[nH]cn3)CC[C@H]2C[C@H]1Sc1ccn[nH]1", "relative_enthalpy_kcal_per_mol": 28.4}
{"isomer": "CC(C)(C)c1ccc(/N=C/c2cnnc3c2SCC3)c(CN)c1", "relative_enthalpy_kcal_per_mol": 0.0}

C9H13N3O3 (±0.2 kcal/mol)

{"isomer": "C#CC1(N(/C=N/O)C[N+](=O)[O-])CCCC1", "relative_enthalpy_kcal_per_mol": 0.0}
{"isomer": "C#CC1(N(/C=N\\O)C[N+](=O)[O-])CCCC1", "relative_enthalpy_kcal_per_mol": 1.4}

C17H23N3O2 (±0.9 kcal/mol)

{"isomer": "O=C(O[C@H]1CCCc2cncnc21)N1CCC[C@H]2CCC[C@H]21", "relative_enthalpy_kcal_per_mol": 9.9}
{"isomer": "CC(=O)N[C@H]1C[C@H](C(=O)Nc2cccnc2)C[C@@H]2CCC[C@@H]21", "relative_enthalpy_kcal_per_mol": 0.0}
{"isomer": "CN[C@H]1C[C@H]2C[C@H]2[C@@H]1NC(=O)C/C=C\\c1ccccc1NO", "relative_enthalpy_kcal_per_mol": 89.1}

C6H12N2O (±0.19 kcal/mol)

{"isomer": "C1CO[C@H]2NCN[C@@H]2C1", "relative_enthalpy_kcal_per_mol": 5.1}
{"isomer": "C1CO[C@H]2NCN[C@H]2C1", "relative_enthalpy_kcal_per_mol": 0.0}